# Reaction thermochemistry, calculated (isolated molecules, 298.15 K, ±0.8 kcal/mol)

| reaction | type | ΔH (kcal/mol) | ΔG (kcal/mol) | log10 K |
| --- | --- | --- | --- | --- |
| C=CC(=O)Cc1ccc(F)cc1 + bromine, BrBr = O=C(Cc1ccc(F)cc1)C(Br)CBr | addition of bromine to the C=C bond | -27.5 | -15.5 | 11.4 |
| C=CC(=O)Cc1ccc(F)cc1 + hydrogen cyanide, C#N = C=CC(O)(C#N)Cc1ccc(F)cc1 | addition of hydrogen cyanide to the carbonyl group | -10.1 | 1.3 | -1.0 |
| C=CC(=O)Cc1ccc(F)cc1 + water, O = C=CC(O)(O)Cc1ccc(F)cc1 | hydration of the carbonyl group | -5.5 | 6.2 | -4.6 |
| C=CC(=O)Cc1ccc(F)cc1 + nitric acid, O[N+](=O)[O-] = C=CC(=O)Cc1ccc(F)c([N+](=O)[O-])c1 + water, O | nitration of the aromatic ring with nitric acid | -23.4 | -21.8 | 16.0 |
| C=CC(=O)Cc1ccc(F)cc1 + hydrogen, [H][H] = CCC(=O)Cc1ccc(F)cc1 | hydrogenation of the C=C bond | -30.8 | -22.6 | 16.6 |
| C=CC(=O)Cc1ccc(F)cc1 + methanol, CO = C=CC(O)(Cc1ccc(F)cc1)OC | addition of methanol to the carbonyl group | -9.4 | 3.6 | -2.6 |
| C=CC(=O)Cc1ccc(F)cc1 + methane, C = ethylene, C=C + CC(=O)Cc1ccc(F)cc1 | exchange of groups with methane | 4.7 | 3.1 | -2.3 |
| C=CC(=O)Cc1ccc(F)cc1 + water, O = O=C(CCO)Cc1ccc(F)cc1 | addition of water to the C=C bond | -10.8 | 0.7 | -0.5 |
| C=CC(=O)Cc1ccc([N+](=O)[O-])cc1 + hydroxylamine, NO = C=CC(Cc1ccc([N+](=O)[O-])cc1)=NO + water, O | oxime formation | -13.5 | -11.5 | 8.4 |
| C=CC(=O)Cc1ccc([N+](=O)[O-])cc1 + methane, C = ethylene, C=C + CC(=O)Cc1ccc([N+](=O)[O-])cc1 | exchange of groups with methane | 4.8 | 3.2 | -2.3 |
| C=CC(=O)Cc1ccc([N+](=O)[O-])cc1 + nitric acid, O[N+](=O)[O-] = C=CC(=O)Cc1ccc([N+](=O)[O-])c([N+](=O)[O-])c1 + water, O | nitration of the aromatic ring with nitric acid | -19.1 | -17.4 | 12.8 |
| C=CC(=O)Cc1ccc([N+](=O)[O-])cc1 + chlorine, ClCl = C=CC(=O)Cc1ccc([N+](=O)[O-])c(Cl)c1 + hydrogen chloride, Cl | chlorination of the aromatic ring | -22.0 | -21.3 | 15.6 |
| C=CC(=O)Cc1ccc([N+](=O)[O-])cc1 + hydrogen, [H][H] = CCC(=O)Cc1ccc([N+](=O)[O-])cc1 | hydrogenation of the C=C bond | -30.8 | -22.6 | 16.6 |
| C=CC(=O)Cc1ccc([N+](=O)[O-])cc1 + methylamine, CN = C=CC(Cc1ccc([N+](=O)[O-])cc1)=NC + water, O | imine formation with methylamine | -2.0 | -0.7 | 0.5 |
| C=CC(=O)Cc1ccc([N+](=O)[O-])cc1 + chlorine, ClCl = C=CC(=O)Cc1ccc([N+](=O)[O-])cc1Cl + hydrogen chloride, Cl | chlorination of the aromatic ring | -28.7 | -28.0 | 20.5 |
| C=CC(=O)Cc1ccc([N+](=O)[O-])cc1 + hydrogen chloride, Cl = CC(Cl)C(=O)Cc1ccc([N+](=O)[O-])cc1 | addition of hydrogen chloride to the C=C bond | -14.8 | -4.1 | 3.0 |